Relaxed molecules, calculated positions (Å). Atoms in the order of the SMILES, hydrogens last

**O=[N+]([O-])c1ccc(C#CCC2CCC2)cc1**

29
O=[N+]([O-])c1ccc(C#CCC2CCC2)cc1
O -0.852 0.708 6.143
N -1.278 -0.197 5.444
O -1.783 -1.227 5.868
C -1.177 -0.039 3.989
C -0.607 1.119 3.481
C -0.512 1.262 2.106
C -0.982 0.258 1.251
C -0.880 0.409 -0.166
C -0.799 0.543 -1.366
C -0.667 0.689 -2.813
C 0.668 0.175 -3.345
C 1.986 0.690 -2.730
C 2.573 -0.724 -2.937
C 1.125 -1.259 -3.004
C -1.551 -0.899 1.797
C -1.652 -1.052 3.171
H -0.251 1.880 4.155
H -0.072 2.153 1.683
H -1.485 0.153 -3.299
H -0.781 1.744 -3.074
H 0.685 0.319 -4.427
H 2.480 1.532 -3.211
H 1.854 0.904 -1.669
H 3.225 -1.121 -2.162
H 3.071 -0.809 -3.901
H 0.898 -2.050 -3.715
H 0.770 -1.548 -2.015
H -1.914 -1.673 1.138
H -2.087 -1.935 3.612

Bonds of each atom but hydrogen, with their lengths:
O1: N2 1.220
N2: O1 1.220, O3 1.223, C4 1.467
O3: N2 1.223
C4: N2 1.467, C5 1.387, C16 1.386
C5: C4 1.387, C6 1.386, H17 1.077
C6: C5 1.386, C7 1.400, H18 1.080
C7: C6 1.400, C8 1.429, C15 1.400
C8: C7 1.429, C9 1.210
C9: C8 1.210, C10 1.460
C10: C9 1.460, C11 1.526, H19 1.092, H20 1.093
C11: C10 1.526, C12 1.543, C14 1.543, H21 1.092
C12: C11 1.543, C13 1.545, H22 1.088, H23 1.090
C13: C12 1.545, C14 1.545, H24 1.088, H25 1.088
C14: C11 1.543, C13 1.545, H26 1.088, H27 1.090
C15: C7 1.400, C16 1.386, H28 1.079
C16: C4 1.386, C15 1.386, H29 1.079

Angles: O1–N2–O3 125°, O1–N2–C4 118°, O3–N2–C4 118°, N2–C4–C5 119°, N2–C4–C16 119°, C5–C4–C16 122°, C4–C5–C6 119°, C5–C6–C7 121°, C6–C7–C8 120°, C6–C7–C15 119°, C8–C7–C15 120°, C7–C8–C9 180°, C8–C9–C10 179°, C9–C10–C11 113°, C10–C11–C12 120°, C10–C11–C14 120°, C12–C11–C14 88°, C11–C12–C13 88°, C12–C13–C14 88°, C11–C14–C13 88°, C7–C15–C16 120°, C4–C16–C15 119°

**C#CC[C@H](O)CC(=O)C[Si](C)(C)C**

31
C#CC[C@H](O)CC(=O)C[Si](C)(C)C
C -1.107 1.999 -3.405
C -1.997 1.476 -2.783
C -3.039 0.814 -2.002
C -2.465 -0.178 -0.998
O -3.572 -0.812 -0.393
C -1.589 0.509 0.036
C -0.960 -0.462 1.011
O -1.354 -1.614 1.095
C 0.178 0.042 1.830
Si 1.849 -0.383 1.033
C 1.915 0.312 -0.700
C 2.034 -2.233 0.993
C 3.172 0.403 2.087
H -0.339 2.470 -3.967
H -3.715 0.275 -2.665
H -3.634 1.555 -1.465
H -1.859 -0.913 -1.540
H -3.195 -1.453 0.222
H -0.804 1.093 -0.447
H -2.194 1.212 0.617
H 0.120 1.124 1.956
H 0.161 -0.443 2.807
H 1.765 1.393 -0.709
H 1.162 -0.136 -1.350
H 2.892 0.111 -1.144
H 2.011 -2.652 2.001
H 2.982 -2.516 0.532
H 1.227 -2.696 0.427
H 3.135 0.025 3.109
H 4.164 0.189 1.688
H 3.054 1.487 2.125

Bonds of each atom but hydrogen, with their lengths:
C1: C2 1.205, H14 1.062
C2: C1 1.205, C3 1.461
C3: C2 1.461, C4 1.524, H15 1.090, H16 1.092
C4: C3 1.524, O5 1.412, C6 1.519, H17 1.096
O5: C4 1.412, H18 0.965
C6: C4 1.519, C7 1.513, H19 1.091, H20 1.094
C7: C6 1.513, O8 1.220, C9 1.490
O8: C7 1.220
C9: C7 1.490, Si10 1.899, H21 1.091, H22 1.091
Si10: C9 1.899, C11 1.868, C12 1.860, C13 1.865
C11: Si10 1.868, H23 1.091, H24 1.091, H25 1.092
C12: Si10 1.860, H26 1.092, H27 1.091, H28 1.089
C13: Si10 1.865, H29 1.090, H30 1.090, H31 1.091

Angles: C1–C2–C3 178°, C2–C3–C4 112°, C3–C4–O5 106°, C3–C4–C6 112°, O5–C4–C6 111°, C4–C6–C7 113°, C6–C7–O8 121°, C6–C7–C9 117°, O8–C7–C9 122°, C7–C9–Si10 111°, C9–Si10–C11 110°, C9–Si10–C12 109°, C9–Si10–C13 107°, C11–Si10–C12 110°, C11–Si10–C13 110°, C12–Si10–C13 111°

C4 [C@H]: H17, O5, C6 anticlockwise seen from C3

**NC/C=C(\C=O)C1CC1**

20
NC/C=C(\C=O)C1CC1
N 0.745 -0.512 -2.915
C 0.367 0.681 -2.156
C 0.542 0.393 -0.698
C -0.345 0.541 0.302
C -1.701 1.084 0.072
O -2.483 1.311 0.970
C -0.051 0.185 1.713
C -0.372 -1.204 2.201
C 1.058 -0.753 2.081
H 0.059 -1.243 -2.776
H 0.766 -0.310 -3.905
H 1.068 1.473 -2.428
H -0.633 1.052 -2.387
H 1.523 0.001 -0.455
H -1.991 1.282 -0.971
H -0.274 0.972 2.420
H -0.728 -1.910 1.466
H -0.803 -1.306 3.185
H 1.649 -1.190 1.291
H 1.603 -0.546 2.989

Bonds of each atom but hydrogen, with their lengths:
N1: C2 1.464, H10 1.012, H11 1.011
C2: N1 1.464, C3 1.496, H12 1.092, H13 1.091
C3: C2 1.496, C4 1.345, H14 1.084
C4: C3 1.345, C5 1.479, C7 1.485
C5: C4 1.479, O6 1.212, H15 1.101
O6: C5 1.212
C7: C4 1.485, C8 1.507, C9 1.498, H16 1.081
C8: C7 1.507, C9 1.504, H17 1.080, H18 1.079
C9: C7 1.498, C8 1.504, H19 1.079, H20 1.079

Angles: N1–C2–C3 109°, C2–C3–C4 129°, C3–C4–C5 122°, C3–C4–C7 123°, C5–C4–C7 115°, C4–C5–O6 123°, C4–C7–C8 119°, C4–C7–C9 122°, C8–C7–C9 60°, C7–C8–C9 60°, C7–C9–C8 60°

C3=C4 Z: C2 and C5 on the same side

**CS(=O)(=O)CCCS**

18
CS(=O)(=O)CCCS
C -2.238 1.350 -0.626
S -0.524 1.092 -0.291
O 0.151 0.967 -1.554
O -0.093 2.091 0.644
C -0.493 -0.486 0.527
C 0.862 -0.766 1.165
C 2.037 -0.834 0.195
S 1.833 -2.030 -1.156
H -2.784 1.422 0.309
H -2.607 0.537 -1.246
H -2.292 2.291 -1.171
H -1.272 -0.453 1.290
H -0.746 -1.238 -0.220
H 1.069 0.003 1.911
H 0.773 -1.719 1.688
H 2.926 -1.153 0.735
H 2.249 0.137 -0.244
H 1.147 -1.209 -1.960

Bonds of each atom but hydrogen, with their lengths:
C1: S2 1.765, H9 1.085, H10 1.087, H11 1.089
S2: C1 1.765, O3 1.438, O4 1.435, C5 1.778
O3: S2 1.438
O4: S2 1.435
C5: S2 1.778, C6 1.524, H12 1.091, H13 1.090
C6: C5 1.524, C7 1.525, H14 1.091, H15 1.091
C7: C6 1.525, S8 1.816, H16 1.088, H17 1.087
S8: C7 1.816, H18 1.338

Angles: C1–S2–O3 108°, C1–S2–O4 108°, C1–S2–C5 104°, O3–S2–O4 119°, O3–S2–C5 109°, O4–S2–C5 108°, S2–C5–C6 112°, C5–C6–C7 115°, C6–C7–S8 115°

**Clc1ccc([C@H]2O[C@@H]2Cc2ccccc2)cc1**

30
Clc1ccc([C@H]2O[C@@H]2Cc2ccccc2)cc1
Cl 4.288 5.002 -1.408
C 3.449 3.626 -0.773
C 2.078 3.701 -0.560
C 1.409 2.597 -0.049
C 2.102 1.425 0.248
C 1.389 0.235 0.772
O 0.082 0.456 1.314
C 0.198 -0.309 0.109
C -0.172 -1.763 0.209
C -1.661 -1.982 0.129
C -2.511 -1.402 1.073
C -3.885 -1.596 0.998
C -4.429 -2.372 -0.022
C -3.591 -2.953 -0.965
C -2.215 -2.755 -0.888
C 3.478 1.375 0.039
C 4.159 2.470 -0.479
H 1.549 4.615 -0.789
H 0.346 2.644 0.139
H 1.995 -0.458 1.346
H -0.159 0.218 -0.771
H 0.322 -2.309 -0.597
H 0.217 -2.146 1.155
H -2.091 -0.797 1.865
H -4.532 -1.142 1.735
H -5.497 -2.525 -0.076
H -4.004 -3.557 -1.760
H -1.565 -3.209 -1.626
H 4.026 0.473 0.278
H 5.225 2.436 -0.644

Bonds of each atom but hydrogen, with their lengths:
Cl1: C2 1.732
C2: Cl1 1.732, C3 1.389, C17 1.388
C3: C2 1.389, C4 1.388, H18 1.081
C4: C3 1.388, C5 1.394, H19 1.081
C5: C4 1.394, C6 1.483, C16 1.393
C6: C5 1.483, O7 1.432, C8 1.468, H20 1.085
O7: C6 1.432, C8 1.432
C8: C6 1.468, O7 1.432, C9 1.504, H21 1.086
C9: C8 1.504, C10 1.507, H22 1.092, H23 1.092
C10: C9 1.507, C11 1.396, C15 1.392
C11: C10 1.396, C12 1.390, H24 1.082
C12: C11 1.390, C13 1.392, H25 1.081
C13: C12 1.392, C14 1.389, H26 1.080
C14: C13 1.389, C15 1.392, H27 1.080
C15: C10 1.392, C14 1.392, H28 1.083
C16: C5 1.393, C17 1.390, H29 1.082
C17: C2 1.388, C16 1.390, H30 1.079

Angles: Cl1–C2–C3 119°, Cl1–C2–C17 119°, C3–C2–C17 121°, C2–C3–C4 119°, C3–C4–C5 121°, C4–C5–C6 121°, C4–C5–C16 119°, C6–C5–C16 120°, C5–C6–O7 117°, C5–C6–C8 122°, O7–C6–C8 59°, C6–O7–C8 62°, C6–C8–O7 59°, C6–C8–C9 122°, O7–C8–C9 116°, C8–C9–C10 112°, C9–C10–C11 120°, C9–C10–C15 121°, C11–C10–C15 119°, C10–C11–C12 120°, C11–C12–C13 120°, C12–C13–C14 120°, C13–C14–C15 120°, C10–C15–C14 121°, C5–C16–C17 121°, C2–C17–C16 119°

**CCC[C@H](Br)COC**

21
CCC[C@H](Br)COC
C 2.645 -1.140 -0.252
C 2.201 0.194 -0.839
C 0.823 0.638 -0.364
C -0.311 -0.309 -0.696
Br -0.522 -0.483 -2.634
C -1.649 0.150 -0.153
O -1.557 0.146 1.254
C -2.772 0.543 1.848
H 3.672 -1.364 -0.536
H 2.594 -1.124 0.837
H 2.024 -1.962 -0.606
H 2.209 0.138 -1.929
H 2.919 0.968 -0.561
H 0.824 0.738 0.725
H 0.583 1.620 -0.778
H -0.108 -1.318 -0.348
H -2.444 -0.525 -0.486
H -1.876 1.157 -0.526
H -2.641 0.477 2.924
H -3.025 1.572 1.577
H -3.592 -0.113 1.543

Bonds of each atom but hydrogen, with their lengths:
C1: C2 1.524, H9 1.089, H10 1.090, H11 1.089
C2: C1 1.524, C3 1.524, H12 1.091, H13 1.092
C3: C2 1.524, C4 1.514, H14 1.094, H15 1.092
C4: C3 1.514, Br5 1.957, C6 1.515, H16 1.086
Br5: C4 1.957
C6: C4 1.515, O7 1.410, H17 1.095, H18 1.098
O7: C6 1.410, C8 1.409
C8: O7 1.409, H19 1.086, H20 1.094, H21 1.094

Angles: C1–C2–C3 113°, C2–C3–C4 115°, C3–C4–Br5 111°, C3–C4–C6 113°, Br5–C4–C6 107°, C4–C6–O7 107°, C6–O7–C8 111°

C4 [C@H]: H16, Br5, C6 anticlockwise seen from C3